Conformers (computed, isolated molecules, atoms numbered as in the SMILES, hydrogens last, from a machine-learned potential, ±0.4 kJ/mol)

C[C@@H](O[C@H](COc1cccc2ccccc12)[Si](C)(C)C)P(C)C

conformer  shape                                                                                     ΔE (kJ/mol)
1          C1-C2-O3-C4 -87°; C2-O3-C4-C5 -94°; O3-C4-C5-O6 68°; C4-C5-O6-C7 -171°; C5-O6-C7-C8 -6°   0.0
2          C1-C2-O3-C4 -160°; C2-O3-C4-C5 -139°; O3-C4-C5-O6 73°; C4-C5-O6-C7 -176°; C5-O6-C7-C8 2°  11.1
3          C1-C2-O3-C4 -91°; C2-O3-C4-C5 -92°; O3-C4-C5-O6 64°; C4-C5-O6-C7 71°; C5-O6-C7-C8 17°     11.4
4          C1-C2-O3-C4 -148°; C2-O3-C4-C5 -84°; O3-C4-C5-O6 -61°; C4-C5-O6-C7 175°; C5-O6-C7-C8 10°  13.3
5          C1-C2-O3-C4 -133°; C2-O3-C4-C5 -159°; O3-C4-C5-O6 71°; C4-C5-O6-C7 79°; C5-O6-C7-C8 4°    14.4

C[C@@](OC(F)(F)F)(C(=O)Oc1cnn[nH]1)c1cnns1

conformer  shape                                                                                                                             ΔE (kJ/mol)
1          C1-C2-O3-C4 51°; C2-O3-C4-F5 160°; C1-C2-C8-O9 24°; C2-C8-O10-C11 -179°; C8-O10-C11-C12 -179°; hydrogen bond N15-H···O9 2.13 Å    0.0
2          C1-C2-O3-C4 180°; C2-O3-C4-F5 -143°; C1-C2-C8-O9 96°; C2-C8-O10-C11 177°; C8-O10-C11-C12 179°; hydrogen bond N15-H···O9 2.13 Å    2.1
3          C1-C2-O3-C4 52°; C2-O3-C4-F5 40°; C1-C2-C8-O9 22°; C2-C8-O10-C11 -178°; C8-O10-C11-C12 0°                                         2.6
4          C1-C2-O3-C4 51°; C2-O3-C4-F5 40°; C1-C2-C8-O9 23°; C2-C8-O10-C11 -179°; C8-O10-C11-C12 4°                                         4.1
5          C1-C2-O3-C4 -46°; C2-O3-C4-F5 -44°; C1-C2-C8-O9 -115°; C2-C8-O10-C11 178°; C8-O10-C11-C12 -177°; hydrogen bond N15-H···O9 2.13 Å  8.9

C[C@@](OC(F)(F)F)([C@H]1CCSCC[C@](Br)(C(N)=O)C1)[N+](=O)[O-]

conformer  shape                                                                                              ΔE (kJ/mol)
1          C1-C2-O3-C4 175°; C2-O3-C4-F5 162°; C1-C2-C8-C9 164°; C13-C14-C16-N17 148°; C14-C16-N17-H35 -178°  0.0
2          C1-C2-O3-C4 -37°; C2-O3-C4-F5 79°; C1-C2-C8-C9 -65°; C13-C14-C16-N17 135°; C14-C16-N17-H35 169°    0.7
3          C1-C2-O3-C4 -44°; C2-O3-C4-F5 -164°; C1-C2-C8-C9 -78°; C13-C14-C16-N17 172°; C14-C16-N17-H35 -22°  6.0
4          C1-C2-O3-C4 -30°; C2-O3-C4-F5 75°; C1-C2-C8-C9 166°; C13-C14-C16-N17 39°; C14-C16-N17-H35 169°     6.9
5          C1-C2-O3-C4 -43°; C2-O3-C4-F5 -43°; C1-C2-C8-C9 -71°; C13-C14-C16-N17 40°; C14-C16-N17-H35 169°    9.8

C[C@@](OC(F)(F)F)(c1nnc[nH]1)c1cnnc2cncnc12

conformer  shape                                                                                                     ΔE (kJ/mol)
1          C1-C2-O3-C4 -52°; C2-O3-C4-F5 77°; C1-C2-C8-N9 18°; C1-C2-C13-C14 -12°; hydrogen bond N12-H···N21 2.13 Å  0.0
2          C1-C2-O3-C4 83°; C2-O3-C4-F5 -164°; C1-C2-C8-N9 5°; C1-C2-C13-C14 -11°; hydrogen bond N12-H···N21 2.02 Å  6.5
3          C1-C2-O3-C4 36°; C2-O3-C4-F5 -72°; C1-C2-C8-N9 32°; C1-C2-C13-C14 -112°                                   6.6
4          C1-C2-O3-C4 46°; C2-O3-C4-F5 -75°; C1-C2-C8-N9 -6°; C1-C2-C13-C14 111°                                    8.4